Conformers (computed, gas phase, atoms numbered as in the SMILES, hydrogens last, machine-learned potential, ±0.4 kJ/mol)

O=C[C@@H](/C=C\CF)CC(=O)O

conformer,shape,relative energy (kJ/mol)
1,O1-C2-C3-C4 -122°; C2-C3-C4-C5 -107°; C4-C5-C6-F7 64°; C2-C3-C8-C9 165°; C3-C8-C9-O10 -16°,0.00
2,O1-C2-C3-C4 -109°; C2-C3-C4-C5 -102°; C4-C5-C6-F7 -128°; C2-C3-C8-C9 66°; C3-C8-C9-O10 14°,2.06
3,O1-C2-C3-C4 -122°; C2-C3-C4-C5 -124°; C4-C5-C6-F7 -122°; C2-C3-C8-C9 178°; C3-C8-C9-O10 132°,6.41
4,O1-C2-C3-C4 -157°; C2-C3-C4-C5 -143°; C4-C5-C6-F7 -20°; C2-C3-C8-C9 -64°; C3-C8-C9-O10 3°,7.54
5,O1-C2-C3-C4 23°; C2-C3-C4-C5 -149°; C4-C5-C6-F7 -15°; C2-C3-C8-C9 -62°; C3-C8-C9-O10 18°,9.90

O=C[C@@H]1CCC[C@H](CC(F)(F)C2CCCC2)C1

conformer,shape,relative energy (kJ/mol)
1,O1-C2-C3-C4 0°; C6-C7-C8-C9 172°; C7-C8-C9-F10 72°; C8-C9-C12-C13 -59°; C2 on C3 equatorial; C8 on C7 equatorial,0.00
2,O1-C2-C3-C4 -122°; C6-C7-C8-C9 175°; C7-C8-C9-F10 -173°; C8-C9-C12-C13 -176°; C2 on C3 equatorial; C8 on C7 equatorial,0.92
3,O1-C2-C3-C4 3°; C6-C7-C8-C9 62°; C7-C8-C9-F10 -74°; C8-C9-C12-C13 58°; C2 on C3 equatorial; C8 on C7 equatorial,1.86
4,O1-C2-C3-C4 122°; C6-C7-C8-C9 65°; C7-C8-C9-F10 43°; C8-C9-C12-C13 180°; C2 on C3 equatorial; C8 on C7 equatorial,2.49
5,O1-C2-C3-C4 -120°; C6-C7-C8-C9 64°; C7-C8-C9-F10 172°; C8-C9-C12-C13 177°; C2 on C3 equatorial; C8 on C7 equatorial,3.41

NC(=O)c1ccc2c(c1)OCCC2

conformer,shape,relative energy (kJ/mol)
1,H14-N1-C2-O3 -160°; N1-C2-C4-C5 -162°,0.00
2,H14-N1-C2-O3 -10°; N1-C2-C4-C5 21°,1.05

C=CC[C@@H](C#N)Cc1ccc(Cl)cc1

conformer,shape,relative energy (kJ/mol)
1,C1-C2-C3-C4 -125°; C2-C3-C4-C5 -61°; C3-C4-C7-C8 62°; C4-C7-C8-C9 70°,0.00
2,C1-C2-C3-C4 128°; C2-C3-C4-C5 171°; C3-C4-C7-C8 -58°; C4-C7-C8-C9 104°,1.03
3,C1-C2-C3-C4 119°; C2-C3-C4-C5 60°; C3-C4-C7-C8 -58°; C4-C7-C8-C9 98°,2.21
4,C1-C2-C3-C4 118°; C2-C3-C4-C5 170°; C3-C4-C7-C8 172°; C4-C7-C8-C9 -88°,2.31
5,C1-C2-C3-C4 117°; C2-C3-C4-C5 61°; C3-C4-C7-C8 65°; C4-C7-C8-C9 72°,2.31

C=C[C@@H](O/C=C/[SiH3])S(C)(=O)=O

conformer,shape,relative energy (kJ/mol)
1,C1-C2-C3-O4 2°; C2-C3-O4-C5 -156°; C3-O4-C5-C6 -178°; C2-C3-S8-C9 -67°,0.00
2,C1-C2-C3-O4 2°; C2-C3-O4-C5 -143°; C3-O4-C5-C6 -13°; C2-C3-S8-C9 -66°,2.85
3,C1-C2-C3-O4 1°; C2-C3-O4-C5 -92°; C3-O4-C5-C6 175°; C2-C3-S8-C9 -68°,6.56
4,C1-C2-C3-O4 156°; C2-C3-O4-C5 -157°; C3-O4-C5-C6 -179°; C2-C3-S8-C9 -57°,6.66
5,C1-C2-C3-O4 -7°; C2-C3-O4-C5 -85°; C3-O4-C5-C6 7°; C2-C3-S8-C9 178°,6.96

C=C[C@@H](O/C=C\[SiH3])S(C)(=O)=O

conformer,shape,relative energy (kJ/mol)
1,C1-C2-C3-O4 1°; C2-C3-O4-C5 -157°; C3-O4-C5-C6 -173°; C2-C3-S8-C9 -67°,0.00
2,C1-C2-C3-O4 0°; C2-C3-O4-C5 -93°; C3-O4-C5-C6 166°; C2-C3-S8-C9 -70°,6.70
3,C1-C2-C3-O4 159°; C2-C3-O4-C5 -158°; C3-O4-C5-C6 -171°; C2-C3-S8-C9 -58°,7.41
4,C1-C2-C3-O4 14°; C2-C3-O4-C5 62°; C3-O4-C5-C6 169°; C2-C3-S8-C9 -178°,10.35
5,C1-C2-C3-O4 122°; C2-C3-O4-C5 56°; C3-O4-C5-C6 169°; C2-C3-S8-C9 -172°,12.64